## Conformers (calculated, isolated molecules, atoms numbered as in the SMILES, hydrogens last, ±0.004 eV)

### C=Cc1ncnc(/C=N/[C@@H]2CCNC[C@H]2CN)c1F

{"conformer": "1", "shape": "C1-C2-C3-N4 -2°; N6-C7-C8-N9 177°; C8-N9-C10-C11 4°; C14-C15-C16-N17 -160°; C15-C16-N17-H36 -56°; N9 on C10 equatorial; C16 on C15 equatorial; hydrogen bond N17-H···N9 2.28 Å", "energy_above_the_lowest_ev": 0.000}
{"conformer": "2", "shape": "C1-C2-C3-N4 -1°; N6-C7-C8-N9 17°; C8-N9-C10-C11 -107°; C14-C15-C16-N17 -62°; C15-C16-N17-H36 176°; N9 on C10 equatorial; C16 on C15 equatorial", "energy_above_the_lowest_ev": 0.010}
{"conformer": "3", "shape": "C1-C2-C3-N4 0°; N6-C7-C8-N9 -9°; C8-N9-C10-C11 -113°; C14-C15-C16-N17 -61°; C15-C16-N17-H36 176°; N9 on C10 equatorial; C16 on C15 equatorial", "energy_above_the_lowest_ev": 0.011}
{"conformer": "4", "shape": "C1-C2-C3-N4 -180°; N6-C7-C8-N9 -3°; C8-N9-C10-C11 -121°; C14-C15-C16-N17 67°; C15-C16-N17-H36 172°; N9 on C10 equatorial; C16 on C15 equatorial", "energy_above_the_lowest_ev": 0.048}
{"conformer": "5", "shape": "C1-C2-C3-N4 2°; N6-C7-C8-N9 5°; C8-N9-C10-C11 -115°; C14-C15-C16-N17 66°; C15-C16-N17-H36 -55°; N9 on C10 equatorial; C16 on C15 equatorial", "energy_above_the_lowest_ev": 0.052}

### C=Cc1ncnc(/C=N\[C@@H]2CCNC[C@@H]2CN)c1F

{"conformer": "1", "shape": "C1-C2-C3-N4 1°; N6-C7-C8-N9 -125°; C8-N9-C10-C11 -123°; C14-C15-C16-N17 71°; C15-C16-N17-H36 74°; N9 on C10 equatorial; C16 on C15 axial", "energy_above_the_lowest_ev": 0.000}
{"conformer": "2", "shape": "C1-C2-C3-N4 1°; N6-C7-C8-N9 124°; C8-N9-C10-C11 -114°; C14-C15-C16-N17 71°; C15-C16-N17-H36 75°; N9 on C10 equatorial; C16 on C15 axial", "energy_above_the_lowest_ev": 0.003}
{"conformer": "3", "shape": "C1-C2-C3-N4 -1°; N6-C7-C8-N9 112°; C8-N9-C10-C11 -84°; C14-C15-C16-N17 173°; C15-C16-N17-H36 -54°; N9 on C10 axial; C16 on C15 equatorial", "energy_above_the_lowest_ev": 0.005}
{"conformer": "4", "shape": "C1-C2-C3-N4 -1°; N6-C7-C8-N9 -126°; C8-N9-C10-C11 -121°; C14-C15-C16-N17 66°; C15-C16-N17-H36 55°; N9 on C10 axial; C16 on C15 equatorial", "energy_above_the_lowest_ev": 0.026}
{"conformer": "5", "shape": "C1-C2-C3-N4 0°; N6-C7-C8-N9 -39°; C8-N9-C10-C11 -132°; C14-C15-C16-N17 -67°; C15-C16-N17-H36 -78°; N9 on C10 equatorial; C16 on C15 axial", "energy_above_the_lowest_ev": 0.031}

### C=Cc1ncnc(/C=N\[C@@H]2CCNC[C@H]2CN)c1F

{"conformer": "1", "shape": "C1-C2-C3-N4 178°; N6-C7-C8-N9 39°; C8-N9-C10-C11 -103°; C14-C15-C16-N17 -61°; C15-C16-N17-H36 -167°; N9 on C10 equatorial; C16 on C15 equatorial", "energy_above_the_lowest_ev": 0.000}
{"conformer": "2", "shape": "C1-C2-C3-N4 1°; N6-C7-C8-N9 -114°; C8-N9-C10-C11 -120°; C14-C15-C16-N17 -168°; C15-C16-N17-H36 -78°; N9 on C10 equatorial; C16 on C15 equatorial", "energy_above_the_lowest_ev": 0.004}
{"conformer": "3", "shape": "C1-C2-C3-N4 -179°; N6-C7-C8-N9 35°; C8-N9-C10-C11 -99°; C14-C15-C16-N17 -150°; C15-C16-N17-H36 -54°; N9 on C10 equatorial; C16 on C15 equatorial", "energy_above_the_lowest_ev": 0.017}
{"conformer": "4", "shape": "C1-C2-C3-N4 1°; N6-C7-C8-N9 37°; C8-N9-C10-C11 -102°; C14-C15-C16-N17 66°; C15-C16-N17-H36 -40°; N9 on C10 axial; C16 on C15 axial", "energy_above_the_lowest_ev": 0.067}
{"conformer": "5", "shape": "C1-C2-C3-N4 -1°; N6-C7-C8-N9 -120°; C8-N9-C10-C11 -131°; C14-C15-C16-N17 57°; C15-C16-N17-H36 -82°", "energy_above_the_lowest_ev": 0.108}

### C=Cc1ncnc(C=O)n1

{"conformer": "1", "shape": "C1-C2-C3-N4 180°; N6-C7-C8-O9 180°", "energy_above_the_lowest_ev": 0.000}
{"conformer": "2", "shape": "C1-C2-C3-N4 0°; N6-C7-C8-O9 179°", "energy_above_the_lowest_ev": 0.009}

### C=Cc1ncnc(COc2cnon2)n1

{"conformer": "1", "shape": "C1-C2-C3-N4 -178°; N6-C7-C8-O9 178°; C7-C8-O9-C10 -74°; C8-O9-C10-C11 175°", "energy_above_the_lowest_ev": 0.000}
{"conformer": "2", "shape": "C1-C2-C3-N4 0°; N6-C7-C8-O9 -178°; C7-C8-O9-C10 73°; C8-O9-C10-C11 -176°", "energy_above_the_lowest_ev": 0.007}
{"conformer": "3", "shape": "C1-C2-C3-N4 1°; N6-C7-C8-O9 -5°; C7-C8-O9-C10 -72°; C8-O9-C10-C11 176°", "energy_above_the_lowest_ev": 0.010}
{"conformer": "4", "shape": "C1-C2-C3-N4 -180°; N6-C7-C8-O9 7°; C7-C8-O9-C10 71°; C8-O9-C10-C11 -176°", "energy_above_the_lowest_ev": 0.016}

### C=Cc1ncnc(CP(C)C)c1[C@@H](C)[C@H](O)NO

{"conformer": "1", "shape": "C1-C2-C3-N4 2°; N6-C7-C8-P9 100°; C7-C8-P9-C10 -173°; C7-C12-C13-C14 113°; C12-C13-C15-O16 160°", "energy_above_the_lowest_ev": 0.000}
{"conformer": "2", "shape": "C1-C2-C3-N4 -6°; N6-C7-C8-P9 82°; C7-C8-P9-C10 -57°; C7-C12-C13-C14 124°; C12-C13-C15-O16 179°", "energy_above_the_lowest_ev": 0.046}
{"conformer": "3", "shape": "C1-C2-C3-N4 -18°; N6-C7-C8-P9 -79°; C7-C8-P9-C10 -177°; C7-C12-C13-C14 -66°; C12-C13-C15-O16 170°", "energy_above_the_lowest_ev": 0.078}
{"conformer": "4", "shape": "C1-C2-C3-N4 -13°; N6-C7-C8-P9 -17°; C7-C8-P9-C10 81°; C7-C12-C13-C14 131°; C12-C13-C15-O16 65°", "energy_above_the_lowest_ev": 0.114}
{"conformer": "5", "shape": "C1-C2-C3-N4 12°; N6-C7-C8-P9 40°; C7-C8-P9-C10 62°; C7-C12-C13-C14 104°; C12-C13-C15-O16 164°", "energy_above_the_lowest_ev": 0.155}